## Conformers of O=CCCCCF (computed, isolated molecules, atoms numbered as in the SMILES, hydrogens last, from a machine-learned potential, ±0.4 kJ/mol)

conformer: shape, energy above the lowest (kJ/mol)
1: O1-C2-C3-C4 -4°; C2-C3-C4-C5 -71°; C3-C4-C5-C6 180°; C4-C5-C6-F7 62°, 0.00
2: O1-C2-C3-C4 15°; C2-C3-C4-C5 84°; C3-C4-C5-C6 -58°; C4-C5-C6-F7 72°, 2.57
3: O1-C2-C3-C4 -5°; C2-C3-C4-C5 -65°; C3-C4-C5-C6 -55°; C4-C5-C6-F7 -54°, 2.92
4: O1-C2-C3-C4 -1°; C2-C3-C4-C5 180°; C3-C4-C5-C6 -180°; C4-C5-C6-F7 -179°, 3.23
5: O1-C2-C3-C4 1°; C2-C3-C4-C5 -175°; C3-C4-C5-C6 -69°; C4-C5-C6-F7 70°, 3.78

16
O=CCCCCF conformer 1, 0.00 kJ/mol
O -1.3475 0.7055 -2.0235
C -1.8545 1.0660 -0.9886
C -1.1437 1.1207 0.3347
C 0.2814 0.5962 0.2990
C 0.3444 -0.9171 0.1372
C 1.7593 -1.4324 0.0927
F 2.4088 -1.1445 1.2906
H -2.9079 1.3994 -0.9743
H -1.1789 2.1659 0.6578
H -1.7560 0.5747 1.0599
H 0.7934 0.8800 1.2177
H 0.8126 1.0689 -0.5291
H -0.1479 -1.2127 -0.7907
H -0.1831 -1.4034 0.9612
H 1.7908 -2.5126 -0.0398
H 2.3288 -0.9545 -0.7049

16
O=CCCCCF conformer 2, 2.57 kJ/mol
O 0.6291 -0.0333 -2.2019
C 0.9495 0.8640 -1.4602
C 0.1006 1.3748 -0.3266
C -1.0527 0.4544 0.0540
C -0.6713 -0.6672 1.0172
C 0.4297 -1.5841 0.5405
F 1.6557 -0.9132 0.5823
H 1.9047 1.3951 -1.6118
H 0.7559 1.5824 0.5213
H -0.2748 2.3476 -0.6621
H -1.8415 1.0469 0.5176
H -1.4686 0.0259 -0.8586
H -0.3681 -0.2500 1.9803
H -1.5517 -1.2858 1.2056
H 0.5274 -2.4520 1.1905
H 0.2758 -1.9054 -0.4881

16
O=CCCCCF conformer 3, 2.92 kJ/mol
O -0.2282 -0.3586 -2.4637
C 0.4628 0.5154 -1.9970
C 1.1033 0.4650 -0.6398
C 0.7320 -0.7464 0.2014
C -0.7403 -0.8197 0.6023
C -1.2398 0.4092 1.3190
F -0.4291 0.6881 2.4173
H 0.6734 1.4274 -2.5850
H 0.8788 1.4058 -0.1292
H 2.1841 0.4950 -0.8131
H 0.9838 -1.6511 -0.3516
H 1.3443 -0.7371 1.1025
H -1.3623 -0.9656 -0.2816
H -0.8855 -1.6862 1.2485
H -1.2239 1.2923 0.6798
H -2.2534 0.2666 1.6902

16
O=CCCCCF conformer 4, 3.23 kJ/mol
O -1.0984 2.2487 1.8674
C -1.0258 1.1064 2.2508
C -0.5046 -0.0322 1.4217
C -0.0856 0.3698 0.0200
C 0.4436 -0.8151 -0.7760
C 0.8577 -0.4008 -2.1656
F 1.3247 -1.5028 -2.8702
H -1.3536 0.8397 3.2715
H 0.3287 -0.4802 1.9730
H -1.2819 -0.8030 1.3997
H -0.9384 0.8187 -0.4920
H 0.6731 1.1515 0.0847
H 1.3029 -1.2581 -0.2691
H -0.3205 -1.5908 -0.8545
H 0.0168 0.0125 -2.7229
H 1.6611 0.3357 -2.1388